# Enthalpies of isomers, calculated (gas phase, 298.15 K)

## C17H29NO3S2 (±1.4 kJ/mol)

isomer,enthalpy above the lowest of these (kJ/mol)
CS(=O)(=O)[C@@H]1CCC[C@@H]1SC[C@H]1C[C@@H]2OC[C@H]3CCCN[C@@H]3[C@@H]12,10.9
CS(=O)(=O)[C@@H]1CCC[C@@H]1SC[C@@H]1C[C@@H]2OC[C@H]3CCCN[C@H]3[C@@H]12,17.1
CS(=O)(=O)[C@@H]1CCC[C@@H]1SC[C@@H]1C[C@@H]2OC[C@@H]3CCCN[C@H]3[C@@H]12,33.1
CS(=O)(=O)[C@@H]1CCC[C@H]1SC[C@@H]1C[C@@H]2OC[C@H]3CCCN[C@@H]3[C@@H]12,0.0

## C10H16N2O3S (±3 kJ/mol)

isomer,enthalpy above the lowest of these (kJ/mol)
CN(C)CNS(=O)(=O)c1cccc(CO)c1,67.8
C#CN(C)[C@@]1(C(N)=O)CC[C@@H](S(C)(=O)=O)C1,138.9
CCOc1cccnc1S(=O)(=O)NC(C)C,46.8
COCNS(=O)(=O)c1cccc(N(C)C)c1,90.0
CO[C@@H](O)c1ncnc(SCCCO)c1C,0.0
COc1cccc(S(=O)(=O)NCN(C)C)c1,89.2